# Calculated geometry (gas phase, Å, at the energy minimum)

22
C7H12S3
C -1.753 0.366 1.373
C 0.462 -1.063 -0.104
H 2.853 0.516 0.265
C 0.104 0.401 -0.371
H 0.187 0.004 -2.496
H -1.209 1.063 2.013
S 2.110 -1.551 -0.690
H -0.060 1.705 -2.088
C 0.465 0.796 -1.800
H -2.029 -1.775 1.236
H -1.976 -0.023 -0.739
C -1.383 0.625 -0.084
H 0.673 1.026 0.322
H -0.233 -1.698 -0.660
H -1.638 1.654 -0.344
C 2.898 0.062 -0.722
S 2.231 1.176 -1.985
H -2.819 0.559 1.514
S 0.309 -1.474 1.653
H -1.689 -1.203 2.867
H 3.942 -0.111 -0.976
C -1.446 -1.056 1.816
SMILES: C1CS[C@@H]2SCSC[C@H]2C1

29
C9H15N3S2
H -3.878 -0.488 1.572
H -2.873 1.745 1.996
H -1.412 -0.377 1.734
H -1.468 -0.148 -1.299
N 3.989 0.419 -0.058
C -0.999 0.041 -0.327
C -0.873 1.552 -0.155
H 0.228 -1.717 -0.313
H 1.515 0.814 -1.442
H 0.756 -0.436 -2.413
H -0.254 1.992 -0.935
C -1.887 -0.556 0.763
N 4.301 -1.257 1.691
S -2.452 2.420 -0.262
H 2.394 -2.107 -1.508
H -4.341 1.896 1.031
H 3.172 -0.772 -2.361
C 1.277 -0.250 -1.471
S 4.737 0.304 1.368
H -0.403 1.776 0.808
C 0.373 -0.633 -0.307
N 3.581 -1.701 0.710
H 0.868 -0.400 0.642
H -3.799 -0.205 -0.164
C 3.413 -0.752 -0.267
C -3.304 0.008 0.786
C -3.323 1.508 1.030
C 2.590 -1.036 -1.479
H -1.929 -1.639 0.633
SMILES: C1CSC[C@@H](CCCc2nnsn2)C1

43
C15H23N3S2
H 3.503 -2.232 2.056
H 1.524 1.508 -0.785
H 2.748 0.024 2.009
C 3.874 0.081 0.189
C 2.711 -0.463 1.034
H 0.146 0.335 -2.629
C 3.646 -0.295 -1.233
C -2.848 2.092 0.255
H 3.917 1.171 0.262
C 2.824 -1.980 1.242
N 4.522 -0.807 -2.074
C -4.691 0.577 1.107
H 0.785 -2.091 -0.582
H -0.512 2.310 -0.990
S -3.787 -0.939 0.722
C -2.765 -0.269 -0.605
H -1.352 0.633 0.706
H -3.166 1.495 2.298
C 1.389 -2.437 1.460
H 4.826 -0.311 0.545
H -3.409 0.007 -1.447
H -0.442 -1.602 0.576
N -0.021 0.350 -1.633
H -1.600 1.585 -2.169
H -2.231 2.953 0.522
C -1.001 1.368 -1.281
N 2.248 -0.507 -3.046
C -3.768 1.745 1.421
H 1.257 -3.513 1.357
H -5.341 0.821 0.263
C -1.946 0.934 -0.162
C 1.255 0.449 -0.952
H -3.454 2.396 -0.607
H -5.327 0.338 1.959
H 0.718 0.392 1.119
S 3.730 -1.048 -3.485
C 2.349 -0.130 -1.788
H 1.052 -2.153 2.460
C 0.632 -1.640 0.402
H 3.215 -2.444 0.331
H -4.374 2.616 1.679
H -2.110 -1.073 -0.936
C 1.276 -0.245 0.432
SMILES: C1CSC[C@@H](CN[C@@H]2c3nsnc3C[C@@H]3CCC[C@@H]32)C1

43
C15H23N3S2
N -1.464 -1.932 -2.050
H -2.177 -1.234 1.601
C -3.426 1.073 2.261
H -2.601 1.480 0.337
H -0.882 1.217 -0.879
C 3.122 -0.572 -1.930
H 1.017 1.218 -2.020
S -2.781 -2.238 -2.960
C -1.764 -0.285 1.237
H -1.825 2.439 2.740
H -2.197 1.344 4.056
H 5.100 -1.363 -2.223
C -3.976 -0.146 0.035
H -4.513 -0.863 0.663
H 2.924 1.798 -0.523
C 4.448 -1.096 -1.387
H 0.501 -0.456 -2.217
N -0.212 0.569 -0.486
H 2.668 -1.328 -2.575
H -4.120 1.912 2.224
C -0.923 -0.615 0.004
H -3.931 0.244 2.766
C -1.059 0.431 2.397
S 4.186 0.381 0.939
H 3.314 0.305 -2.560
C -2.110 1.413 2.974
C 2.128 -0.180 -0.840
H -0.172 -1.365 0.253
C -3.268 -0.908 -1.047
C 2.697 0.904 0.066
H 1.930 -1.064 -0.225
H 1.971 1.183 0.828
H 4.273 -2.004 -0.807
C -2.963 0.604 0.889
C 0.824 0.288 -1.480
H 5.388 0.826 -1.081
C 5.160 -0.077 -0.511
H -0.718 -0.283 3.146
H 6.098 -0.476 -0.127
N -3.895 -1.438 -2.082
C -1.864 -1.184 -1.031
H -0.187 0.966 2.029
H -4.722 0.516 -0.403
SMILES: C1CSC[C@@H](CN[C@@H]2c3nsnc3C[C@H]3CCC[C@@H]32)C1

43
C15H23N3S2
H -3.596 0.181 2.303
H 0.029 -0.682 2.700
S -0.694 0.881 4.309
H -3.339 1.437 1.100
H 2.784 0.972 -1.195
C -2.390 1.489 4.435
H 0.920 0.483 0.434
H -2.302 -1.388 0.833
N -0.354 -1.141 0.192
N -0.581 0.833 -3.699
H 4.732 0.061 -2.366
H 3.296 -1.642 -3.854
C 0.620 -0.198 -0.364
C 0.064 0.607 -1.504
C 1.756 -1.582 -2.296
H -1.593 -1.079 3.259
C -2.906 2.048 3.118
H 4.458 -1.533 -1.662
H -3.915 2.437 3.269
H 0.540 -1.553 -4.098
C -1.648 -0.562 0.545
C -1.547 0.419 1.708
H -0.491 -1.907 -0.455
H -2.126 -0.046 -0.298
H 3.588 0.029 0.057
H 1.921 -2.657 -2.209
H -2.373 2.256 5.209
C -0.055 0.026 -2.796
C 0.422 -1.367 -3.031
H -3.032 0.677 4.783
C 1.858 -0.954 -0.859
N -0.379 1.849 -1.432
H -2.274 2.886 2.815
H -0.337 -2.066 -2.669
C -0.947 -0.258 2.933
S -0.909 2.239 -2.930
H 2.036 -1.755 -0.139
C -2.926 0.998 2.012
C 3.092 -0.039 -0.910
C 3.963 -0.625 -2.015
C 2.930 -0.971 -3.079
H -0.894 1.249 1.419
H 2.597 -0.051 -3.569
SMILES: C1CSC[C@@H](CN[C@@H]2c3nsnc3C[C@H]3CCC[C@H]32)C1

45
C15H26OS3
O -2.619 -2.750 -1.075
H -0.811 -0.673 -2.834
H 2.658 0.419 1.290
H 0.051 -2.982 -1.071
C -2.420 -1.505 -1.712
H -0.560 -4.480 -3.012
C -1.080 -3.546 -2.803
H -2.880 -1.531 -2.708
C -1.652 -0.171 1.349
H -2.174 -4.692 -1.317
H -3.157 -1.687 0.995
C 1.524 2.087 0.555
H 2.460 3.598 4.186
C 1.513 3.611 0.632
H 1.583 1.462 3.287
H 3.335 1.391 3.444
H -0.726 0.660 -0.903
C -0.910 -1.221 -1.892
H -1.588 -0.410 2.414
C 2.562 3.362 3.128
C -0.188 -2.568 -2.053
S 1.210 4.228 2.301
H 0.755 -2.417 -2.577
H 2.462 4.014 0.265
H 2.641 1.939 -1.287
H 3.511 3.777 2.782
H -3.806 -0.105 1.416
H -3.198 -4.019 -2.598
S -3.398 -0.242 -0.870
C -0.280 -0.333 -0.813
H -1.357 -3.115 -3.768
H 0.715 4.024 0.015
C 2.520 1.860 2.889
C 2.643 1.503 1.412
H -0.594 -1.911 0.648
C 1.652 1.671 -0.909
H 0.435 -0.610 1.199
C -2.328 -3.829 -1.963
H 0.563 1.736 0.942
S 1.481 -0.096 -1.256
H -1.572 0.916 1.264
C -0.471 -0.825 0.634
H 0.916 2.203 -1.515
H 3.601 1.873 1.028
C -3.019 -0.615 0.860
SMILES: C1CSC[C@@H](CS[C@@H]2CCCS[C@@H]3OCCC[C@H]23)C1